## Calculated vibrations of O=S(=O)(Nc1ccccc1)c1ccc2ncoc2c1, C13H10N2O3S (isolated molecules, harmonic)

Frequencies (harmonic, cm-1): 21, 23, 36, 86, 120, 159, 180, 247, 264, 274, 291, 331, 371, 397, 415, 439, 474, 501, 538, 550, 581, 620, 626, 629, 638, 663, 707, 726, 766, 775, 807, 844, 845, 848, 892, 898, 902, 924, 933, 939, 980, 986, 1006, 1019, 1049, 1075, 1102, 1111, 1142, 1174, 1181, 1196, 1209, 1251, 1261, 1290, 1300, 1331, 1347, 1369, 1390, 1441, 1463, 1499, 1506, 1533, 1559, 1640, 1642, 1650, 1659, 3174, 3189, 3198, 3203, 3211, 3221, 3223, 3230, 3279, 3563
Zero-point energy: 134.6 kcal/mol
Entropy at 298.15 K (vibrations below 60 cm^-1 counted as 60): 508.4 J/(mol K)
Rotational constants (GHz): 0.477, 0.313, 0.231